Computed reaction enthalpies from bond strengths (gas phase, 298.15 K, bond dissociation enthalpies in kJ/mol, from a machine-learned potential, ±1.9 kJ/mol)

CC(=O)C(C)N + hydrogen peroxide, OO → CC(N)O + acetic acid, CC(=O)O
Broken: C-C in CC(=O)C(C)N 318.5, O-O in hydrogen peroxide, OO 209.5
Formed: C-O in CC(N)O 394.1, C-O in acetic acid, CC(=O)O 457.5
ΔH = 528.0 - 851.6 = -323.6 kJ/mol